Calculated geometry and vibrations (isolated molecules, Å, at the energy minimum)

C[C@]1(Cc2ncnc(Br)c2SCN2C[C@@H](C=O)[C@H]2O)CCCS1, C15H20BrN3O2S2

Vibrational wavenumbers, cm⁻¹: 16, 20, 30, 33, 36, 43, 64, 67, 83, 98, 112, 172, 174, 197, 215, 222, 242, 256, 271, 271, 278, 298, 316, 336, 367, 379, 404, 421, 447, 466, 491, 505, 526, 544, 555, 564, 621, 622, 673, 706, 716, 757, 783, 794, 828, 842, 852, 867, 896, 906, 910, 933, 945, 957, 971, 986, 1004, 1013, 1041, 1057, 1059, 1073, 1082, 1092, 1130, 1154, 1161, 1169, 1175, 1192, 1199, 1206, 1222, 1235, 1246, 1266, 1275, 1290, 1296, 1300, 1318, 1327, 1334, 1342, 1344, 1361, 1374, 1378, 1419, 1421, 1437, 1446, 1470, 1474, 1483, 1487, 1493, 1498, 1504, 1513, 1554, 1573, 1770, 2958, 2980, 3015, 3031, 3033, 3034, 3049, 3054, 3059, 3086, 3095, 3100, 3109, 3110, 3116, 3124, 3136, 3143, 3195, 3781
Zero-point energy: 213.8 kcal/mol
Entropy at 298.15 K (vibrations below 60 cm^-1 counted as 60): 683.4 J/(mol K)
Rotational constants (GHz): 0.200, 0.168, 0.118

43
C15H20BrN3O2S2
C -0.078 -3.372 -1.047
C -0.302 -2.378 0.087
C 0.195 -0.967 -0.284
C -0.609 -0.302 -1.356
N -0.338 -0.667 -2.618
C -1.067 -0.114 -3.578
N -2.047 0.776 -3.426
C -2.300 1.138 -2.183
Br -3.679 2.415 -1.987
C -1.613 0.642 -1.070
S -1.951 1.196 0.572
C -1.054 2.772 0.462
N 0.359 2.555 0.316
C 1.196 2.277 1.496
C 2.330 3.071 0.837
C 3.329 2.239 0.087
O 3.250 1.041 -0.043
C 1.224 3.643 -0.111
O 1.434 3.715 -1.483
C 0.398 -2.845 1.373
C -0.554 -3.752 2.140
C -1.872 -2.995 2.190
S -2.102 -2.344 0.510
H -0.686 -3.130 -1.916
H 0.969 -3.355 -1.355
H -0.337 -4.378 -0.720
H 1.228 -1.040 -0.631
H 0.171 -0.348 0.608
H -0.845 -0.410 -4.594
H -1.420 3.340 -0.393
H -1.313 3.310 1.384
H 0.824 2.758 2.406
H 1.386 1.221 1.673
H 2.843 3.820 1.436
H 4.155 2.800 -0.381
H 0.901 4.640 0.203
H 1.429 2.808 -1.810
H 1.340 -3.338 1.125
H 0.631 -1.976 1.993
H -0.182 -3.976 3.140
H -0.694 -4.695 1.611
H -2.722 -3.627 2.435
H -1.825 -2.171 2.903

C[C@]1(Cl)[C@](C#CC#N)(OC(=O)O)[C@]1(C)C(N)=O, C10H9ClN2O4

Vibrational wavenumbers, cm⁻¹: 41, 42, 45, 75, 85, 92, 126, 152, 166, 186, 196, 233, 244, 249, 285, 294, 311, 314, 357, 365, 390, 407, 454, 493, 507, 536, 556, 558, 584, 619, 649, 696, 712, 777, 794, 808, 896, 899, 978, 995, 1091, 1097, 1124, 1132, 1153, 1171, 1212, 1218, 1271, 1383, 1413, 1417, 1422, 1425, 1492, 1494, 1501, 1508, 1636, 1764, 1850, 2206, 2348, 3055, 3056, 3135, 3138, 3151, 3160, 3591, 3727, 3810
Zero-point energy: 114.8 kcal/mol
Entropy at 298.15 K (vibrations below 60 cm^-1 counted as 60): 567.0 J/(mol K)
Rotational constants (GHz): 0.500, 0.351, 0.293

26
C10H9ClN2O4
C 1.155 1.916 0.598
C 0.074 0.913 0.893
Cl -0.379 0.903 2.586
C 0.088 -0.427 0.175
C -0.289 -1.633 0.854
C -0.611 -2.660 1.403
C -0.973 -3.823 2.038
N -1.282 -4.808 2.570
O 1.077 -0.633 -0.816
C 2.305 -0.917 -0.333
O 2.607 -0.978 0.820
O 3.104 -1.108 -1.382
C -0.981 0.613 -0.136
C -2.408 0.325 0.268
C -0.942 1.462 -1.395
N -0.572 0.848 -2.543
O -1.324 2.613 -1.342
H 1.467 1.858 -0.444
H 2.012 1.732 1.241
H 0.768 2.916 0.779
H 3.976 -1.313 -1.025
H -2.456 -0.212 1.210
H -2.900 -0.268 -0.503
H -2.934 1.272 0.374
H -0.056 -0.011 -2.520
H -0.526 1.421 -3.368

C[C@]1(Cl)[C@](C#CC#N)(OC(=O)O)[C@@]1(C)C(N)=O, C10H9ClN2O4

Vibrational wavenumbers, cm⁻¹: 38, 46, 60, 82, 95, 100, 139, 151, 173, 180, 187, 188, 236, 249, 272, 290, 320, 328, 338, 356, 366, 425, 458, 478, 498, 519, 562, 577, 608, 617, 668, 681, 716, 771, 796, 808, 900, 942, 955, 1003, 1085, 1100, 1112, 1125, 1159, 1167, 1211, 1220, 1268, 1375, 1409, 1422, 1426, 1439, 1488, 1495, 1509, 1519, 1634, 1774, 1816, 2205, 2347, 3056, 3062, 3133, 3141, 3149, 3164, 3576, 3721, 3810
Zero-point energy: 114.8 kcal/mol
Entropy at 298.15 K (vibrations below 60 cm^-1 counted as 60): 566.0 J/(mol K)
Rotational constants (GHz): 0.439, 0.417, 0.312

26
C10H9ClN2O4
C -2.723 0.508 -0.266
C -1.333 0.909 0.144
Cl -1.224 2.621 0.509
C -0.124 0.319 -0.567
C 0.964 1.178 -0.938
C 1.869 1.894 -1.293
C 2.909 2.708 -1.673
N 3.791 3.390 -1.996
O -0.403 -0.668 -1.542
C 0.522 -1.638 -1.582
O 1.493 -1.715 -0.878
O 0.175 -2.500 -2.531
C -0.423 -0.028 0.885
C -0.925 -1.418 1.224
C 0.503 0.473 1.977
N 1.796 0.126 1.789
O 0.077 1.042 2.958
H -2.752 -0.513 -0.636
H -3.390 0.600 0.588
H -3.071 1.170 -1.055
H 0.857 -3.180 -2.547
H -1.498 -1.862 0.416
H -1.560 -1.352 2.106
H -0.083 -2.069 1.451
H 2.088 -0.365 0.961
H 2.465 0.371 2.495

C[C@]1(Cl)[C@@](C#CC#N)(OC(=O)O)[C@@]1(C)C(N)=O, C10H9ClN2O4

Vibrational wavenumbers, cm⁻¹: 45, 46, 54, 77, 95, 96, 124, 154, 166, 169, 191, 202, 248, 254, 275, 310, 321, 335, 360, 383, 391, 446, 455, 488, 499, 520, 550, 570, 586, 622, 662, 689, 708, 766, 783, 800, 886, 910, 976, 989, 1090, 1104, 1124, 1132, 1156, 1175, 1211, 1212, 1272, 1387, 1411, 1415, 1422, 1427, 1484, 1494, 1502, 1517, 1636, 1766, 1851, 2204, 2345, 3056, 3060, 3136, 3141, 3149, 3164, 3588, 3722, 3813
Zero-point energy: 114.9 kcal/mol
Entropy at 298.15 K (vibrations below 60 cm^-1 counted as 60): 565.6 J/(mol K)
Rotational constants (GHz): 0.549, 0.347, 0.283

26
C10H9ClN2O4
C 1.618 0.994 1.411
C 0.906 -0.170 0.786
Cl 1.910 -1.611 0.746
C 0.008 0.013 -0.431
C -0.255 1.339 -0.920
C -0.496 2.453 -1.323
C -0.763 3.722 -1.776
N -0.992 4.796 -2.152
O 0.055 -0.956 -1.452
C 1.148 -0.870 -2.243
O 1.989 -0.025 -2.183
O 1.091 -1.887 -3.100
C -0.578 -0.406 0.913
C -1.432 0.590 1.667
C -1.042 -1.823 1.217
N -1.472 -2.589 0.190
O -1.087 -2.172 2.379
H 2.549 1.175 0.878
H 1.014 1.897 1.365
H 1.840 0.770 2.452
H 1.868 -1.812 -3.664
H -1.107 1.614 1.510
H -2.467 0.508 1.338
H -1.385 0.354 2.727
H -1.214 -2.366 -0.753
H -1.708 -3.540 0.417

C[C@]1(Cl)[C@H](C(=O)Nc2[nH]nc3cnnnc23)[C@H]1C(F)F, C10H9ClF2N6O

Vibrational wavenumbers, cm⁻¹: 17, 39, 50, 59, 74, 108, 130, 147, 160, 185, 202, 218, 246, 280, 299, 316, 341, 370, 406, 422, 463, 496, 528, 554, 584, 593, 608, 621, 623, 668, 731, 753, 770, 777, 809, 835, 865, 900, 938, 948, 966, 991, 996, 1060, 1088, 1109, 1114, 1124, 1126, 1159, 1172, 1190, 1198, 1223, 1270, 1281, 1332, 1339, 1361, 1386, 1418, 1425, 1449, 1473, 1497, 1501, 1515, 1531, 1572, 1598, 1663, 1732, 3054, 3120, 3135, 3152, 3170, 3175, 3188, 3603, 3614
Zero-point energy: 127.5 kcal/mol
Entropy at 298.15 K (vibrations below 60 cm^-1 counted as 60): 568.0 J/(mol K)
Rotational constants (GHz): 0.704, 0.125, 0.122

29
C10H9ClF2N6O
C 1.263 3.124 -0.045
C 1.344 2.273 -1.279
Cl 0.842 3.144 -2.729
C 0.968 0.801 -1.280
C 0.562 0.139 -0.014
O 1.212 0.189 1.018
N -0.624 -0.537 -0.082
C -1.183 -1.217 0.980
N -0.653 -1.326 2.208
N -1.392 -2.050 3.084
C -2.448 -2.411 2.350
C -3.602 -3.172 2.628
N -4.499 -3.369 1.693
N -4.351 -2.848 0.419
N -3.323 -2.145 0.086
C -2.382 -1.927 1.033
C 2.406 1.240 -1.421
C 3.111 0.982 -2.710
F 4.213 1.768 -2.786
F 3.536 -0.308 -2.743
H 1.906 3.993 -0.166
H 1.588 2.556 0.823
H 0.242 3.466 0.111
H 0.473 0.463 -2.180
H -1.153 -0.555 -0.938
H 0.225 -0.910 2.479
H -3.800 -3.616 3.594
H 3.019 1.088 -0.541
H 2.499 1.164 -3.592

C[C@]1(Cl)[C@@H](C(=O)Nc2[nH]nc3cnnnc23)[C@@H]1C(F)F, C10H9ClF2N6O

Vibrational wavenumbers, cm⁻¹: 15, 38, 46, 70, 72, 108, 130, 146, 170, 183, 199, 218, 240, 276, 281, 328, 334, 360, 422, 426, 486, 496, 534, 543, 578, 592, 617, 622, 668, 690, 747, 766, 776, 780, 810, 823, 858, 902, 911, 948, 965, 971, 990, 1027, 1078, 1099, 1112, 1112, 1126, 1162, 1173, 1184, 1199, 1217, 1280, 1302, 1334, 1342, 1366, 1394, 1422, 1430, 1449, 1468, 1493, 1496, 1512, 1529, 1572, 1598, 1664, 1743, 3058, 3108, 3137, 3157, 3170, 3181, 3188, 3602, 3615
Zero-point energy: 127.6 kcal/mol
Entropy at 298.15 K (vibrations below 60 cm^-1 counted as 60): 566.2 J/(mol K)
Rotational constants (GHz): 0.761, 0.130, 0.127

29
C10H9ClF2N6O
C 1.936 2.444 2.073
C 1.984 1.604 0.828
Cl 1.692 2.554 -0.626
C 1.423 0.193 0.847
C 0.656 -0.319 -0.323
O 1.158 -0.622 -1.389
N -0.692 -0.410 -0.108
C -1.595 -0.827 -1.062
N -1.294 -1.207 -2.312
N -2.358 -1.580 -3.067
C -3.383 -1.418 -2.226
C -4.773 -1.619 -2.349
N -5.566 -1.373 -1.335
N -5.077 -0.914 -0.124
N -3.820 -0.706 0.068
C -2.980 -0.953 -0.963
C 2.896 0.433 0.662
C 3.882 0.019 1.712
F 3.283 -0.176 2.919
F 4.812 0.993 1.884
H 2.725 3.192 2.044
H 2.072 1.828 2.957
H 0.976 2.953 2.133
H 1.088 -0.137 1.822
H -1.087 -0.122 0.773
H -0.356 -1.217 -2.684
H -5.242 -1.976 -3.257
H 3.239 0.263 -0.350
H 4.401 -0.901 1.452